A distorted molecule: calculated positions (Å), relaxed positions (Å), forces (eV/Å, ±0.009) and work on the way back, half of force times distance (eV); atoms in the order of the SMILES, hydrogens last

NC(=O)CCc1ccco1

atom x y z x0 y0 z0 Fx Fy Fz work
N1 0.141 0.957 2.032 0.095 1.028 1.974 -2.459 0.717 -2.207 0.146
C2 -0.395 -0.311 2.226 -0.490 -0.203 2.017 -11.013 24.728 -26.827 4.662
O3 -0.141 -1.012 2.875 -0.148 -1.064 2.802 9.419 -25.412 24.325 -0.260
C4 -1.607 -0.587 1.001 -1.595 -0.426 1.006 -0.263 7.311 2.789 0.594
C5 -1.187 -1.288 -0.125 -1.050 -1.166 -0.223 4.678 3.789 -1.950 0.647
C6 -0.122 -0.432 -0.895 0.026 -0.409 -0.909 6.891 -2.908 0.198 0.475
C7 1.353 -0.731 -1.149 1.317 -0.685 -1.218 -3.592 -0.368 -0.708 0.081
C8 1.870 0.443 -1.883 1.850 0.490 -1.842 0.790 -3.656 1.968 -0.053
C9 0.954 1.350 -1.758 0.845 1.394 -1.859 -4.241 4.206 -1.452 0.397
O10 -0.239 0.794 -1.264 -0.279 0.869 -1.292 -1.223 3.659 -0.204 0.165
H11 0.015 1.562 1.196 -0.036 1.609 1.166 -0.138 -1.341 1.135 -0.045
H12 0.918 1.119 2.541 0.947 1.138 2.496 3.003 0.818 1.866 0.009
H13 -2.405 -0.963 1.496 -2.360 -1.032 1.486 -2.370 -1.769 1.672 -0.001
H14 -2.112 0.544 0.672 -2.038 0.519 0.698 1.627 -2.879 0.774 0.106
H15 -0.581 -2.052 0.098 -0.645 -2.130 0.083 1.461 -3.703 0.656 0.093
H16 -1.796 -1.375 -0.889 -1.873 -1.355 -0.915 -3.948 -1.565 -3.043 0.176
H17 1.760 -1.758 -1.111 1.826 -1.612 -1.019 -0.075 0.948 0.077 0.070
H18 2.813 0.555 -2.335 2.845 0.638 -2.224 0.919 0.074 -0.227 0.005
H19 0.780 2.432 -2.201 0.760 2.401 -2.225 0.537 -2.650 1.157 0.022

Sum of the work: 7.288 eV. Energy above the relaxed shape: 6.713 eV